One bond to hydrogen stretched or pressed: calculated positions (Å) and forces (kcal/mol/Å, ±0.2); atoms in the order of the SMILES, hydrogens last

molecule	bond	relaxed length (Å)	length (Å)	force on H, away from its neighbour (kcal/mol/Å)	energy above the relaxed shape (kcal/mol)
C#C[C@H]1CCC[C@H](P(C)(C)=O)C1	C9–H24	1.088	1.000	87.4	3.5

## C#C[C@H]1CCC[C@H](P(C)(C)=O)C1

atom x y z Fx Fy Fz
C1 1.804 2.794 -1.349 0.2 0.2 -0.1
C2 0.751 2.534 -0.820 0.8 0.1 -0.3
C3 -0.522 2.190 -0.180 -0.3 0.4 0.1
C4 -1.588 1.831 -1.224 0.0 -0.7 0.1
C5 -1.246 0.531 -1.940 0.3 0.3 0.4
C6 -1.056 -0.615 -0.950 -0.4 0.2 -0.2
C7 0.013 -0.277 0.095 0.2 0.6 -0.1
P8 0.170 -1.617 1.311 0.1 -1.6 -0.4
C9 1.610 -1.191 2.309 17.9 -65.9 -46.8
C10 0.707 -3.059 0.370 -0.3 -0.6 0.0
O11 -1.060 -1.843 2.100 0.4 0.3 -0.1
C12 -0.338 1.031 0.811 0.1 -0.9 0.0
H13 2.727 3.043 -1.812 -0.7 -0.3 0.3
H14 -0.858 3.066 0.378 0.1 0.0 -0.1
H15 -1.694 2.647 -1.938 0.0 0.1 0.0
H16 -2.543 1.720 -0.703 0.1 0.0 -0.1
H17 -0.327 0.670 -2.516 -0.2 0.0 0.0
H18 -2.034 0.280 -2.650 -0.2 0.0 -0.2
H19 -1.997 -0.816 -0.430 0.0 0.0 -0.1
H20 -0.787 -1.524 -1.490 0.1 -0.2 0.1
H21 0.984 -0.162 -0.403 -0.1 0.0 0.1
H22 1.842 -2.033 2.960 0.1 -0.8 -1.4
H23 2.475 -0.967 1.685 0.3 -1.3 -0.8
H24 1.398 -0.398 2.881 -18.7 69.3 49.8
H25 1.575 -2.833 -0.249 0.0 0.0 0.0
H26 0.961 -3.852 1.073 -0.2 0.5 -0.4
H27 -0.110 -3.405 -0.259 0.2 -0.1 0.1
H28 0.434 1.298 1.534 0.1 0.1 0.1
H29 -1.270 0.888 1.362 -0.1 0.1 0.0